# Computed geometry (gas phase, Å, at the energy minimum)

49
C18H25N3O3
C -2.1253 0.2601 3.7414
H -0.1243 -1.6977 -4.1281
H 0.1920 2.1385 -0.2213
H -1.8654 1.6039 1.4717
H -2.0157 -0.0614 4.7814
C -1.1602 2.0347 2.1859
C 1.1180 0.1019 -3.6817
O 1.2389 -0.3129 -5.9697
C 0.3021 -0.9781 -3.4545
C 0.7946 0.4091 2.8138
H 2.8089 0.0142 -7.2879
H -2.0895 -3.2515 -0.2216
C -1.6293 1.7080 3.5978
H -0.8278 1.9188 4.3063
H -1.7158 -0.5559 1.7813
H 1.3901 1.0430 -7.5353
C -1.4980 -0.7976 2.8271
C -2.1882 -2.1312 3.1344
H 2.4702 2.0477 -1.1316
N 0.5952 0.1238 -0.0960
H -0.9770 -3.1084 2.0474
H -1.8815 -2.4557 4.1388
O -1.9417 -3.1458 2.1853
H 1.8112 2.8589 -2.5564
H 1.3071 -0.6934 -7.9445
H 1.4550 -2.2451 2.3813
C 1.3670 0.7611 -2.4299
H 3.1997 1.8120 -2.7287
H 0.9015 0.8640 3.7996
H -3.2678 -1.9782 3.1601
H -3.1980 0.2502 3.5359
N 0.0460 -1.0285 -2.1096
C -1.4809 -2.6322 -0.8369
H 0.5795 -1.6236 1.1597
C 0.6793 0.0440 -1.4833
H 0.2060 -1.2561 4.0053
H 0.9438 2.3702 2.0784
C 0.2773 1.5208 1.8886
H -1.1821 3.1129 2.0233
C 2.2606 1.9344 -2.1946
C -0.7674 -1.9006 -1.4717
H 1.8085 0.1579 2.4934
C 0.3755 1.2698 0.4192
O 2.3532 1.4707 -5.1752
N 0.5144 -1.9932 2.1051
C 1.6430 0.5113 -4.9833
C 0.0209 -0.9169 2.9804
C 1.7226 0.0436 -7.2671
H -2.4465 2.3785 3.8661

Structure: C#Cn1cc(C(=O)OC)c(C)c1/N=C/[C@H]1CCC[C@H](CO)[C@@H](N)C1

49
C18H25N3O3
C 3.9031 1.9499 -1.2035
H -4.3716 -4.4284 0.7545
H 7.9100 2.7273 -2.6832
H -3.0109 0.2401 2.8492
C 1.6425 3.2633 -1.4426
C 6.9431 3.2124 -2.7512
H -2.2349 -0.8495 -0.9246
C -4.1433 -0.4882 1.1946
H -0.9925 -2.0643 -0.7427
H 2.0705 4.2230 -1.1607
H -0.9790 -1.1670 1.7945
H -5.4593 -2.5560 2.5050
C -1.7486 -1.4976 -0.1901
C 3.2580 -0.7981 0.8801
C -4.9545 -2.8214 1.5764
H -5.1237 -0.3491 1.6584
N 0.7813 0.8506 0.2120
H 0.9443 -1.2181 0.1989
O 4.4231 3.8537 -2.5194
H -4.1045 -2.4290 -1.2104
H -3.1695 -1.9827 2.3650
N -3.5370 -3.1282 -0.7444
H 3.4593 -2.5314 2.3235
O 6.0456 2.3833 -2.0083
C -2.7672 -2.5073 0.3447
C 4.2912 0.7936 -0.5811
C 0.3385 -0.3310 0.3993
C 4.7767 2.8361 -1.9735
H -1.9873 1.1781 0.1360
C 2.0731 1.0757 -0.2225
H 1.5615 3.2615 -2.5288
H 5.2561 0.3306 -0.4866
H 0.6484 3.1669 -1.0122
H -1.2165 1.3728 1.6846
N 3.1826 0.2356 0.0148
C -1.8397 0.6923 1.1043
H -2.9029 -3.4874 -1.4477
O -4.6625 -4.2001 1.6458
C 2.5032 2.1437 -0.9663
H -3.6643 1.5073 1.8376
H 6.9826 4.2098 -2.3212
C -3.1821 0.5282 1.8076
C -3.7134 -1.9417 1.4171
C 3.3694 -1.7224 1.6430
C -1.0659 -0.5992 0.8584
H 6.6222 3.2852 -3.7870
H -2.2161 -3.3231 0.8176
H -4.2874 -0.2838 0.1285
H -5.6518 -2.6161 0.7566

Structure: C#Cn1cc(C(=O)OC)c(C)c1/N=C/[C@H]1CCC[C@@H](CO)[C@@H](N)C1

21
C9H10N2
H 2.1744 -1.3268 -2.5073
C -1.0635 0.3162 1.6160
H 1.0730 0.5889 1.6486
C -1.1022 -1.2046 1.4438
H -2.0186 -1.6143 1.8657
C -0.3254 1.2811 -1.3683
C 0.4307 0.6486 -0.3833
C 0.2200 0.9510 1.0734
H 1.9647 -0.8355 -0.0898
N 0.7413 0.0151 -3.1111
H 0.1630 2.0301 1.2198
H -0.7142 1.4200 -3.4757
N 0.9653 -2.3258 2.5959
C 0.0391 -1.8522 2.0911
C 1.4650 -0.5849 -2.1643
C 1.3485 -0.3079 -0.8059
C -0.1358 0.9356 -2.6994
H -1.0790 -1.4686 0.3862
H -1.1660 0.5629 2.6726
H -1.9287 0.7314 1.0977
H -1.0516 2.0397 -1.1058

Structure: N#CCCCc1ccncc1

28
C12H13NO2
N 2.5646 -0.6537 -0.9942
O 0.6110 0.4628 -0.4132
H -3.6163 -0.5981 4.1028
H 0.8424 -0.8889 -3.3883
H -1.5922 0.2791 -2.8297
H -2.4892 -2.0910 2.4824
H -3.6850 1.8425 3.6754
H 4.2744 -0.1222 0.0611
C -2.6092 1.7115 1.8331
C -3.1588 -0.1886 3.2142
C -3.1976 1.1816 2.9729
H -1.4377 -1.1605 0.4488
H 3.7062 1.1368 -1.0577
C -2.5255 -1.0256 2.3043
H 2.8376 0.8238 0.4597
H -2.6265 2.7716 1.6266
C -0.7288 0.2139 -2.1936
C 3.2544 -1.3484 -2.0622
H 2.6567 -2.1935 -2.3966
C -1.9825 0.8586 0.9348
H 4.2012 -1.7214 -1.6792
C -0.6210 0.7155 -0.9484
C 1.3049 -0.2247 -1.3650
C -1.9305 -0.5098 1.1566
H 3.4557 -0.6951 -2.9214
C 0.5459 -0.3965 -2.4809
C 3.3906 0.3601 -0.3504
O -1.4451 1.4604 -0.1918

Structure: CN(C)c1ccc(Oc2ccccc2)o1

25
C9H11NO3S
C -0.4050 -2.1167 1.2216
C -0.9920 -0.1412 -0.0476
C -1.0470 0.5961 -1.3582
C 2.7339 1.7629 -2.3034
H -1.9442 1.2147 -1.3986
H -0.0230 -3.1230 1.2854
O 1.4498 -0.5134 -2.7002
H 2.3427 2.0695 -3.2714
S 1.6690 0.4883 -1.6259
O -0.3060 -3.3150 3.6477
H -1.6349 0.2924 3.2729
O -1.0690 -1.5600 4.6616
C -1.4021 0.4823 1.1323
H -1.0953 -0.1151 -2.1820
H 0.2860 2.2270 -0.7754
C 0.1659 1.4987 -1.5799
C -1.3193 -0.1725 2.3526
N -0.7244 -2.1672 3.6578
C -0.8186 -1.4651 2.3722
H -1.7979 1.4891 1.0960
H -0.1635 -1.9261 -0.9002
H 0.0892 2.0142 -2.5383
H 2.7792 2.6014 -1.6102
H 3.7208 1.3230 -2.4189
C -0.4944 -1.4440 0.0101

Structure: C[S@](=O)CCc1ccc([N+](=O)[O-])cc1

25
C5H13N3O3S
H -2.5709 -0.4141 0.4246
S -1.1245 0.9518 1.6543
C -1.4790 -0.4087 0.5444
N 2.7307 -0.0771 -0.6572
H 0.0841 -2.2292 -0.5271
H -0.8080 0.6088 -2.5614
C -0.4943 -1.6452 -1.2396
H -2.3927 0.0606 -1.9825
C -1.4367 0.5100 -1.6778
N 0.4520 0.8362 2.0604
C 1.9837 -0.2163 0.4627
N -0.7448 -0.3167 -0.6958
O -1.8657 0.6907 2.8436
H 3.0807 -0.9070 -1.1000
H -1.6254 1.4961 -1.2653
H 2.3150 1.5918 1.5300
H -1.4256 -2.1777 -1.4771
H 1.0649 1.7410 0.2956
O -1.2703 2.1758 0.9309
H 0.0823 -1.5466 -2.1585
H 2.7249 0.7804 -1.1752
C 1.4704 1.0830 1.0607
O 1.7987 -1.2874 1.0111
H -1.1821 -1.3008 1.0941
H 0.6326 0.0008 2.6052

Structure: CN(C)CS(=O)(=O)NCC(N)=O